Torsional energies, computed (isolated molecules, the rest relaxed at each angle, atoms numbered as in the SMILES, hydrogens last, ±0.1 kcal/mol)

N=CCCF:

| N1-C2-C3-C4 angle (degrees) | energy (kcal/mol) |
| --- | --- |
| 0 | 0.9 |
| 30 | 0.7 |
| 60 | 0.9 |
| 90 | 0.4 |
| 120 | 0.0 |
| 150 | 0.6 |
| 180 | 1.4 |
| 210 | 0.6 |
| 240 | 0.0 |
| 270 | 0.4 |
| 300 | 0.9 |
| 330 | 0.7 |

C=Cc1cc(-c2cccs2)on1:

| C1-C2-C3-C4 angle (degrees) | energy (kcal/mol) |
| --- | --- |
| 0 | 0.0 |
| 30 | 1.0 |
| 60 | 3.5 |
| 90 | 4.7 |
| 120 | 3.2 |
| 150 | 1.9 |
| 180 | 1.6 |
| 210 | 1.9 |
| 240 | 3.2 |
| 270 | 4.7 |
| 300 | 3.5 |
| 330 | 1.0 |

CP(C)/C=C/[N+](=O)[O-]:

| C4-C5-N6-O7 angle (degrees) | energy (kcal/mol) |
| --- | --- |
| 0 | 0.0 |
| 30 | 0.9 |
| 60 | 3.2 |
| 90 | 4.8 |
| 120 | 3.2 |
| 150 | 0.9 |
| 180 | 0.0 |
| 210 | 0.9 |
| 240 | 3.2 |
| 270 | 4.8 |
| 300 | 3.2 |
| 330 | 0.9 |